**Isomers, calculated (gas phase, 298.15 K)**

C9H16N2O3 (±0.01 eV):

| isomer | ΔH relative to the lowest isomer listed (eV) |
| --- | --- |
| CC(=O)N[C@H]1CCCC[C@H]([N+](=O)[O-])C1 | 0.014 |
| CC(=O)N[C@H]1CCCC[C@@H]([N+](=O)[O-])C1 | 0.000 |

C10H10O3 (±0.01 eV):

| isomer | ΔH relative to the lowest isomer listed (eV) |
| --- | --- |
| O=C(/C=C\C(O)O)c1ccccc1 | 0.010 |
| O=C(/C=C/C(O)O)c1ccccc1 | 0.000 |

C7H9N3O (±0.02 eV):

| isomer | ΔH relative to the lowest isomer listed (eV) |
| --- | --- |
| C=Cc1cnnnc1OCC | 2.869 |
| C#Cc1c[nH]nc1[C@H](N)CO | 2.618 |
| C=Cc1nnc(OC)nc1C | 2.078 |
| CC(=O)N[C@H]1Cc2[nH]cnc21 | 1.783 |
| COCCc1n[nH]cc1C#N | 1.590 |
| NNc1cc(C=O)ccc1N | 1.241 |
| CC(=O)Nc1cnnc(C)c1 | 0.810 |
| Oc1nnc2c(n1)CCCC2 | 0.800 |
| NCc1ncc(N)cc1C=O | 0.687 |
| CC(=O)NCc1cnccn1 | 0.243 |
| Cc1nccc(N(C)C=O)n1 | 0.046 |
| CC(=O)NCc1ncccn1 | 0.000 |